## Calculated tautomers (isolated molecules, 298.15 K, from a machine-learned potential, ±0.4 kcal/mol)

tautomer A	tautomer B	ΔH (A to B) (kcal/mol)	ΔG (A to B) (kcal/mol)
O=C=C(O)CC1CCC1	O=CC(=O)CC1CCC1	-20.3	-20.0
O=C=C(O)CC1CCC1	O=CC(O)=CC1CCC1	-20.9	-20.0
O=C=C(O)Cc1ccncc1	O=CC(O)=Cc1ccncc1	-22.9	-21.9
O=C=C(O)Cc1ccncc1	O=CC(=O)Cc1ccncc1	-19.0	-18.8
O=C=C(O)Cc1ccncc1	O=CC(=O)C=C1C=CNC=C1	-11.7	-11.1
O=C=C(S)C[N+](=O)[O-]	O=CC(=S)C=[N+]([O-])O	11.1	11.4
O=C=C(S)C[N+](=O)[O-]	O=CC(=S)C[N+](=O)[O-]	2.7	3.0
O=C=C(S)C[N+](=O)[O-]	O=C=C(S)C=[N+]([O-])O	6.3	6.4
O=C=C(S)C[N+](=O)[O-]	O=CC(S)=C[N+](=O)[O-]	0.0	0.8